Calculated bonds broken and formed (gas phase, 298.15 K, bond dissociation enthalpies in kJ/mol, ±1.9 kJ/mol)

COC(C)(O)C#N + C (methane) → CCC(O)(C#N)OC + [H][H] (hydrogen); broken C-H in COC(C)(O)C#N 435.7, C-H in C (methane) 438.0; formed C-C in CCC(O)(C#N)OC 387.4, H-H in [H][H] (hydrogen) 435.4; ΔH 873.7 - 822.8 = 50.9 kJ/mol